**Conformers, computed (gas phase, atoms numbered as in the SMILES, hydrogens last, machine-learned potential, ±0.004 eV)**

CCC[C@H](C)CC:

conformer: shape, energy above the lowest (eV)
- 1: C1-C2-C3-C4 -174°; C2-C3-C4-C5 -63°; C3-C4-C6-C7 -173°, 0.000
- 2: C1-C2-C3-C4 -174°; C2-C3-C4-C5 -59°; C3-C4-C6-C7 -62°, 0.004
- 3: C1-C2-C3-C4 174°; C2-C3-C4-C5 -176°; C3-C4-C6-C7 59°, 0.013
- 4: C1-C2-C3-C4 -178°; C2-C3-C4-C5 67°; C3-C4-C6-C7 -56°, 0.013
- 5: C1-C2-C3-C4 -59°; C2-C3-C4-C5 -56°; C3-C4-C6-C7 -63°, 0.016

CCC[C@H](C)CO:

- 1: C1-C2-C3-C4 -175°; C2-C3-C4-C5 -63°; C3-C4-C6-O7 -175°; C4-C6-O7-H21 -180°, 0.000
- 2: C1-C2-C3-C4 -176°; C2-C3-C4-C5 -63°; C3-C4-C6-O7 -176°; C4-C6-O7-H21 64°, 0.000
- 3: C1-C2-C3-C4 -175°; C2-C3-C4-C5 -65°; C3-C4-C6-O7 -59°; C4-C6-O7-H21 -66°, 0.001
- 4: C1-C2-C3-C4 -59°; C2-C3-C4-C5 -59°; C3-C4-C6-O7 -174°; C4-C6-O7-H21 -179°, 0.011
- 5: C1-C2-C3-C4 -176°; C2-C3-C4-C5 -64°; C3-C4-C6-O7 63°; C4-C6-O7-H21 178°, 0.016

CCC[C@H](C)N:

- 1: C1-C2-C3-C4 175°; C2-C3-C4-C5 -176°; C3-C4-N6-H18 177°, 0.000
- 2: C1-C2-C3-C4 60°; C2-C3-C4-C5 178°; C3-C4-N6-H18 -65°, 0.019
- 3: C1-C2-C3-C4 178°; C2-C3-C4-C5 -176°; C3-C4-N6-H18 -57°, 0.021
- 4: C1-C2-C3-C4 -175°; C2-C3-C4-C5 -64°; C3-C4-N6-H18 64°, 0.030
- 5: C1-C2-C3-C4 -175°; C2-C3-C4-C5 -61°; C3-C4-N6-H18 63°, 0.033

19
CCC[C@H](C)N conformer 1, 0.000 eV
C -2.45 -1.00 -0.67
C -1.13 -0.94 0.09
C -0.30 0.28 -0.30
C 0.97 0.45 0.52
C 1.69 1.73 0.13
N 1.87 -0.68 0.27
H -3.03 -1.87 -0.38
H -3.05 -0.11 -0.49
H -2.27 -1.06 -1.75
H -0.56 -1.85 -0.09
H -1.33 -0.90 1.17
H -0.91 1.18 -0.18
H -0.03 0.21 -1.36
H 0.68 0.52 1.57
H 1.96 1.70 -0.93
H 1.07 2.60 0.30
H 2.61 1.85 0.71
H 2.74 -0.55 0.77
H 1.46 -1.54 0.61

19
CCC[C@H](C)N conformer 2, 0.019 eV
C -0.79 -2.13 -0.23
C 0.35 -1.36 -0.88
C 0.14 0.15 -0.91
C -0.03 0.80 0.45
C -0.20 2.30 0.31
N 1.16 0.54 1.27
H -0.63 -3.21 -0.29
H -1.74 -1.91 -0.72
H -0.90 -1.88 0.83
H 1.29 -1.59 -0.37
H 0.48 -1.72 -1.90
H -0.75 0.37 -1.51
H 0.99 0.62 -1.41
H -0.94 0.40 0.92
H 0.68 2.73 -0.17
H -1.08 2.54 -0.30
H -0.33 2.78 1.28
H 1.25 -0.44 1.46
H 1.07 1.01 2.16

19
CCC[C@H](C)N conformer 3, 0.021 eV
C 0.40 0.36 -2.64
C 0.75 0.46 -1.16
C -0.23 -0.30 -0.28
C 0.11 -0.27 1.21
C -0.86 -1.13 2.00
N 0.13 1.06 1.81
H 1.10 0.91 -3.26
H 0.39 -0.68 -2.97
H -0.60 0.77 -2.82
H 0.78 1.51 -0.87
H 1.76 0.07 -1.00
H -0.27 -1.34 -0.61
H -1.24 0.11 -0.41
H 1.12 -0.68 1.34
H -1.87 -0.73 1.91
H -0.87 -2.15 1.62
H -0.59 -1.14 3.06
H 0.78 1.67 1.33
H -0.78 1.49 1.72

19
CCC[C@H](C)N conformer 4, 0.030 eV
C -1.49 1.67 1.45
C -0.37 0.68 1.15
C -0.53 0.02 -0.21
C 0.50 -1.07 -0.52
C 1.92 -0.53 -0.59
N 0.23 -1.78 -1.77
H -1.36 2.14 2.42
H -2.46 1.17 1.44
H -1.52 2.46 0.69
H 0.59 1.20 1.21
H -0.35 -0.09 1.92
H -0.47 0.79 -1.00
H -1.53 -0.42 -0.28
H 0.45 -1.82 0.28
H 2.61 -1.33 -0.84
H 1.99 0.24 -1.36
H 2.22 -0.08 0.36
H 0.31 -1.13 -2.55
H -0.73 -2.12 -1.79

CCC[C@H](C)N(C)C:

- 1: C1-C2-C3-C4 58°; C2-C3-C4-C5 177°; C3-C4-N6-C7 69°, 0.000
- 2: C1-C2-C3-C4 180°; C2-C3-C4-C5 67°; C3-C4-N6-C7 179°, 0.017
- 3: C1-C2-C3-C4 -174°; C2-C3-C4-C5 -63°; C3-C4-N6-C7 73°, 0.030
- 4: C1-C2-C3-C4 -175°; C2-C3-C4-C5 -66°; C3-C4-N6-C7 56°, 0.032
- 5: C1-C2-C3-C4 -58°; C2-C3-C4-C5 -54°; C3-C4-N6-C7 -180°, 0.077

CCC[C@H](C)O:

- 1: C1-C2-C3-C4 179°; C2-C3-C4-C5 -177°; C3-C4-O6-H18 178°, 0.000
- 2: C1-C2-C3-C4 178°; C2-C3-C4-C5 -179°; C3-C4-O6-H18 -61°, 0.002
- 3: C1-C2-C3-C4 -175°; C2-C3-C4-C5 -65°; C3-C4-O6-H18 -54°, 0.018
- 4: C1-C2-C3-C4 -60°; C2-C3-C4-C5 -61°; C3-C4-O6-H18 -54°, 0.043
- 5: C1-C2-C3-C4 -60°; C2-C3-C4-C5 -60°; C3-C4-O6-H18 -178°, 0.045

18
CCC[C@H](C)O conformer 1, 0.000 eV
C -1.67 -1.73 -1.16
C -1.20 -0.34 -0.74
C 0.15 -0.38 -0.04
C 0.65 0.99 0.38
C 2.02 0.92 1.02
O -0.31 1.52 1.29
H -1.77 -2.38 -0.30
H -2.63 -1.69 -1.66
H -0.95 -2.19 -1.85
H -1.13 0.31 -1.62
H -1.93 0.11 -0.08
H 0.89 -0.83 -0.70
H 0.08 -1.01 0.85
H 0.69 1.63 -0.51
H 2.36 1.91 1.33
H 1.99 0.27 1.89
H 2.76 0.53 0.31
H 0.00 2.37 1.59

18
CCC[C@H](C)O conformer 2, 0.002 eV
C -1.90 -1.64 -0.69
C -0.47 -1.11 -0.69
C -0.31 0.09 0.24
C 1.12 0.63 0.30
C 1.23 1.80 1.26
O 1.56 1.11 -0.96
H -2.59 -0.87 -1.02
H -2.00 -2.50 -1.35
H -2.19 -1.95 0.31
H 0.22 -1.90 -0.38
H -0.20 -0.83 -1.71
H -0.61 -0.19 1.25
H -0.97 0.90 -0.09
H 1.78 -0.18 0.64
H 2.26 2.16 1.28
H 0.58 2.61 0.93
H 0.94 1.50 2.26
H 1.55 0.38 -1.58

18
CCC[C@H](C)O conformer 3, 0.018 eV
C -1.72 -1.00 -1.57
C -1.09 -0.51 -0.28
C 0.40 -0.20 -0.44
C 1.10 0.18 0.85
C 0.60 1.49 1.43
O 2.50 0.36 0.63
H -1.62 -0.25 -2.36
H -1.24 -1.91 -1.92
H -2.78 -1.20 -1.44
H -1.22 -1.26 0.51
H -1.61 0.39 0.07
H 0.89 -1.09 -0.86
H 0.54 0.60 -1.17
H 0.95 -0.62 1.58
H 0.70 2.28 0.70
H 1.19 1.75 2.31
H -0.44 1.41 1.73
H 2.84 -0.43 0.22

18
CCC[C@H](C)O conformer 4, 0.043 eV
C 1.49 -1.35 -0.62
C 1.12 -0.61 0.67
C -0.37 -0.38 0.84
C -1.04 0.43 -0.26
C -0.47 1.83 -0.39
O -2.43 0.60 0.02
H 1.25 -0.76 -1.50
H 0.94 -2.29 -0.69
H 2.55 -1.58 -0.65
H 1.48 -1.18 1.52
H 1.65 0.34 0.70
H -0.88 -1.36 0.89
H -0.57 0.12 1.79
H -0.93 -0.08 -1.22
H -0.53 2.35 0.57
H 0.57 1.80 -0.70
H -1.04 2.40 -1.12
H -2.81 -0.27 0.15

CCC[C@H](C)ON=O:

- 1: C1-C2-C3-C4 179°; C2-C3-C4-C5 -177°; C3-C4-O6-N7 -142°; C4-O6-N7-O8 -178°, 0.000
- 2: C1-C2-C3-C4 62°; C2-C3-C4-C5 178°; C3-C4-O6-N7 -122°; C4-O6-N7-O8 180°, 0.010
- 3: C1-C2-C3-C4 -175°; C2-C3-C4-C5 -64°; C3-C4-O6-N7 -89°; C4-O6-N7-O8 177°, 0.025
- 4: C1-C2-C3-C4 -176°; C2-C3-C4-C5 -65°; C3-C4-O6-N7 -145°; C4-O6-N7-O8 -178°, 0.028
- 5: C1-C2-C3-C4 174°; C2-C3-C4-C5 58°; C3-C4-O6-N7 -90°; C4-O6-N7-O8 178°, 0.034

19
CCC[C@H](C)ON=O conformer 1, 0.000 eV
C -2.23 -1.37 -0.97
C -0.78 -0.93 -0.87
C -0.52 -0.09 0.37
C 0.92 0.36 0.51
C 1.18 1.12 1.79
O 1.20 1.22 -0.61
N 2.51 1.01 -1.07
O 2.77 1.73 -1.96
H -2.52 -1.97 -0.10
H -2.90 -0.51 -1.02
H -2.40 -1.98 -1.86
H -0.51 -0.35 -1.76
H -0.12 -1.81 -0.86
H -0.78 -0.67 1.26
H -1.16 0.79 0.36
H 1.59 -0.50 0.43
H 2.22 1.45 1.84
H 0.53 2.00 1.85
H 0.98 0.49 2.66

19
CCC[C@H](C)ON=O conformer 2, 0.010 eV
C 1.49 0.36 1.64
C 0.52 1.28 0.92
C 0.26 0.87 -0.53
C -0.37 -0.50 -0.68
C -0.65 -0.85 -2.13
O -1.62 -0.51 0.04
N -1.62 -1.52 1.02
O -2.63 -1.53 1.61
H 1.08 -0.64 1.77
H 1.73 0.75 2.64
H 2.43 0.27 1.09
H 0.91 2.30 0.92
H -0.43 1.32 1.46
H 1.20 0.87 -1.08
H -0.40 1.60 -1.00
H 0.26 -1.26 -0.22
H 0.27 -0.85 -2.70
H -1.34 -0.13 -2.56
H -1.10 -1.84 -2.20

19
CCC[C@H](C)ON=O conformer 3, 0.025 eV
C -1.06 1.09 -2.25
C -0.31 1.06 -0.92
C -0.30 -0.33 -0.30
C 0.33 -0.38 1.07
C 1.80 -0.02 1.09
O 0.24 -1.73 1.58
N -0.97 -1.89 2.27
O -1.09 -2.99 2.66
H -1.06 2.08 -2.69
H -0.60 0.40 -2.96
H -2.10 0.78 -2.11
H -0.77 1.77 -0.23
H 0.71 1.41 -1.08
H 0.23 -1.02 -0.96
H -1.33 -0.69 -0.22
H -0.22 0.26 1.76
H 2.22 -0.16 2.09
H 1.95 1.02 0.80
H 2.35 -0.66 0.39

19
CCC[C@H](C)ON=O conformer 4, 0.028 eV
C 2.75 0.54 0.13
C 1.47 -0.27 -0.10
C 0.23 0.52 0.30
C -1.05 -0.27 0.18
C -1.41 -0.66 -1.25
O -2.10 0.57 0.71
N -3.07 -0.22 1.36
O -3.95 0.44 1.77
H 3.63 -0.03 -0.17
H 2.73 1.46 -0.45
H 2.85 0.80 1.18
H 1.52 -1.20 0.47
H 1.41 -0.55 -1.15
H 0.15 1.42 -0.30
H 0.33 0.84 1.34
H -1.01 -1.16 0.81
H -2.37 -1.16 -1.27
H -0.66 -1.33 -1.66
H -1.47 0.24 -1.87